Calculated effects of one substituent (isolated molecules, 298.15 K, ±0.03 eV)

**Bond dissociation enthalpy**

substituent  molecule                      product                               bond dissociation enthalpy (eV)
hydroxy      O=C(NC(O)Cc1ccccc1)c1ccccc1   O=C(NC(O)Cc1ccccc1)c1c[c]ccc1 + [H]   4.878
methyl       CC(Cc1ccccc1)NC(=O)c1ccccc1   CC(Cc1ccccc1)NC(=O)c1c[c]ccc1 + [H]   4.886
amino        NC(Cc1ccccc1)NC(=O)c1ccccc1   NC(Cc1ccccc1)NC(=O)c1c[c]ccc1 + [H]   4.886
H            O=C(NCCc1ccccc1)c1ccccc1      O=C(NCCc1ccccc1)c1c[c]ccc1 + [H]      4.891
mercapto     O=C(NC(S)Cc1ccccc1)c1ccccc1   O=C(NC(S)Cc1ccccc1)c1c[c]ccc1 + [H]   4.892
fluoro       O=C(NC(F)Cc1ccccc1)c1ccccc1   O=C(NC(F)Cc1ccccc1)c1c[c]ccc1 + [H]   4.896
chloro       O=C(NC(Cl)Cc1ccccc1)c1ccccc1  O=C(NC(Cl)Cc1ccccc1)c1c[c]ccc1 + [H]  4.896
bromo        O=C(NC(Br)Cc1ccccc1)c1ccccc1  O=C(NC(Br)Cc1ccccc1)c1c[c]ccc1 + [H]  4.898

**Deprotonation enthalpy**

substituent      molecule                       product                            deprotonation enthalpy (eV)
nitro            O=C(NC[N+](=O)[O-])NCC(F)(F)F  O=C(N[CH-][N+](=O)[O-])NCC(F)(F)F  14.689
formyl           O=CCNC(=O)NCC(F)(F)F           O=C[CH-]NC(=O)NCC(F)(F)F           14.709
acetyl           CC(=O)CNC(=O)NCC(F)(F)F        CC(=O)[CH-]NC(=O)NCC(F)(F)F        14.937
carboxy          O=C(O)CNC(=O)NCC(F)(F)F        O=C(O)[CH-]NC(=O)NCC(F)(F)F        15.115
cyano            N#CCNC(=O)NCC(F)(F)F           N#C[CH-]NC(=O)NCC(F)(F)F           15.127
methylsulfonyl   CS(=O)(=O)CNC(=O)NCC(F)(F)F    CS(=O)(=O)[CH-]NC(=O)NCC(F)(F)F    15.130
methoxycarbonyl  COC(=O)CNC(=O)NCC(F)(F)F       COC(=O)[CH-]NC(=O)NCC(F)(F)F       15.181
carbamoyl        NC(=O)CNC(=O)NCC(F)(F)F        NC(=O)[CH-]NC(=O)NCC(F)(F)F        15.397